Calculated reaction energies (gas phase, 298.15 K, from a machine-learned potential, ±0.6 kcal/mol)

| reaction | heat of reaction (kcal/mol) | ΔG (kcal/mol) |
| --- | --- | --- |
| CSC(C)CC(N)=O + chlorine, ClCl = CSC(CCl)CC(N)=O + hydrogen chloride, Cl | -28.4 | -28.5 |
| CN1CCN=N1 + chlorine, ClCl = CN1CC(Cl)N=N1 + hydrogen chloride, Cl | -28.5 | -28.1 |